Tautomeric equilibria (calculated, gas phase, 298.15 K, ±0.6 kcal/mol):

{"tautomer_a": "CSCNC(=O)c1cccc(C(F)(F)F)c1", "tautomer_b": "CSCN=C(O)c1cccc(C(F)(F)F)c1", "delta_h_a_to_b_kcal_per_mol": 11.0, "delta_g_a_to_b_kcal_per_mol": 11.2}
{"tautomer_a": "COC(=O)C=CC(C=O)C=O", "tautomer_b": "COC(=O)C=CC(C=O)=CO", "delta_h_a_to_b_kcal_per_mol": -9.1, "delta_g_a_to_b_kcal_per_mol": -8.1}
{"tautomer_a": "COC(=O)C=CC(C=O)C=O", "tautomer_b": "COC(O)=CC=C(C=O)C=O", "delta_h_a_to_b_kcal_per_mol": 11.1, "delta_g_a_to_b_kcal_per_mol": 11.2}
{"tautomer_a": "COC(=O)C=CC(C=O)C=O", "tautomer_b": "COC(=O)CC=C(C=O)C=O", "delta_h_a_to_b_kcal_per_mol": -3.4, "delta_g_a_to_b_kcal_per_mol": -3.3}
{"tautomer_a": "COC(=O)c1cccc(C(=O)CNC(C)=O)c1", "tautomer_b": "C=C(O)NCC(=O)c1cccc(C(=O)OC)c1", "delta_h_a_to_b_kcal_per_mol": 26.1, "delta_g_a_to_b_kcal_per_mol": 27.1}
{"tautomer_a": "COC(=O)c1cccc(C(=O)CNC(C)=O)c1", "tautomer_b": "COC(=O)c1cccc(C(O)=CN=C(C)O)c1", "delta_h_a_to_b_kcal_per_mol": 18.1, "delta_g_a_to_b_kcal_per_mol": 18.9}
{"tautomer_a": "COC(=O)c1cccc(C(=O)CNC(C)=O)c1", "tautomer_b": "C=C(O)NC=C(O)c1cccc(C(=O)OC)c1", "delta_h_a_to_b_kcal_per_mol": 33.7, "delta_g_a_to_b_kcal_per_mol": 34.4}
{"tautomer_a": "COC(=O)c1cccc(C(=O)CNC(C)=O)c1", "tautomer_b": "COC(=O)c1cccc(C(=O)CN=C(C)O)c1", "delta_h_a_to_b_kcal_per_mol": 15.2, "delta_g_a_to_b_kcal_per_mol": 16.0}
{"tautomer_a": "Nc1ccc(NC(=S)NCCO)cc1", "tautomer_b": "Nc1ccc(NC(S)=NCCO)cc1", "delta_h_a_to_b_kcal_per_mol": 13.5, "delta_g_a_to_b_kcal_per_mol": 12.7}
{"tautomer_a": "Nc1ccc(NC(=S)NCCO)cc1", "tautomer_b": "Nc1ccc(N=C(S)NCCO)cc1", "delta_h_a_to_b_kcal_per_mol": 10.5, "delta_g_a_to_b_kcal_per_mol": 9.6}
{"tautomer_a": "CC(=O)Nc1cccc(C(=O)CO)c1", "tautomer_b": "CC(O)=Nc1cccc(C(O)=CO)c1", "delta_h_a_to_b_kcal_per_mol": 21.0, "delta_g_a_to_b_kcal_per_mol": 21.1}
{"tautomer_a": "CC(=O)Nc1cccc(C(=O)CO)c1", "tautomer_b": "CC(=O)Nc1cccc(C(O)=CO)c1", "delta_h_a_to_b_kcal_per_mol": 9.8, "delta_g_a_to_b_kcal_per_mol": 9.7}
{"tautomer_a": "CC(=O)Nc1cccc(C(=O)CO)c1", "tautomer_b": "C=C(O)Nc1cccc(C(O)C=O)c1", "delta_h_a_to_b_kcal_per_mol": 30.0, "delta_g_a_to_b_kcal_per_mol": 30.6}
{"tautomer_a": "CC(=O)Nc1cccc(C(=O)CO)c1", "tautomer_b": "CC(=O)Nc1cccc(C(O)C=O)c1", "delta_h_a_to_b_kcal_per_mol": 5.6, "delta_g_a_to_b_kcal_per_mol": 5.6}
{"tautomer_a": "CC(=O)NC(O)C(=O)OCCO", "tautomer_b": "CC(O)=NC(O)=C(O)OCCO", "delta_h_a_to_b_kcal_per_mol": 34.2, "delta_g_a_to_b_kcal_per_mol": 33.6}
{"tautomer_a": "CC(=O)NC(O)C(=O)OCCO", "tautomer_b": "CC(=O)NC(O)=C(O)OCCO", "delta_h_a_to_b_kcal_per_mol": 24.8, "delta_g_a_to_b_kcal_per_mol": 24.5}
{"tautomer_a": "CC(=O)NC(O)C(=O)OCCO", "tautomer_b": "C=C(O)N=C(O)C(O)OCCO", "delta_h_a_to_b_kcal_per_mol": 37.2, "delta_g_a_to_b_kcal_per_mol": 37.1}
{"tautomer_a": "CC(=O)NC(O)C(=O)OCCO", "tautomer_b": "CC(=O)NC(=O)C(O)OCCO", "delta_h_a_to_b_kcal_per_mol": 6.8, "delta_g_a_to_b_kcal_per_mol": 6.9}
{"tautomer_a": "CCc1cc(CC)cc(NC(C)=O)c1", "tautomer_b": "CCc1cc(CC)cc(N=C(C)O)c1", "delta_h_a_to_b_kcal_per_mol": 10.4, "delta_g_a_to_b_kcal_per_mol": 10.9}
{"tautomer_a": "CCc1cc(CC)cc(NC(C)=O)c1", "tautomer_b": "C=C(O)Nc1cc(CC)cc(CC)c1", "delta_h_a_to_b_kcal_per_mol": 24.1, "delta_g_a_to_b_kcal_per_mol": 24.7}